## Enthalpies of homolysis (calculated, isolated molecules, 298.15 K, ±0.02 eV)

### C#Cc1cc(-c2ccccc2)nc(C(=O)O)n1

bond: radicals formed, enthalpy of homolysis (eV)
C-H: [C]#Cc1cc(-c2ccccc2)nc(C(=O)O)n1 + [H], 5.821
C-C: [C]#C + O=C(O)c1n[c]cc(-c2ccccc2)n1, 5.805
C-C: C#Cc1c[c]nc(C(=O)O)n1 + [c]1ccccc1, 5.055
C-H: C#Cc1[c]c(-c2ccccc2)nc(C(=O)O)n1 + [H], 4.956
C-H: C#Cc1cc(-c2c[c]ccc2)nc(C(=O)O)n1 + [H], 4.903
C-H: C#Cc1cc(-c2cc[c]cc2)nc(C(=O)O)n1 + [H], 4.903
C-H: C#Cc1cc(-c2[c]cccc2)nc(C(=O)O)n1 + [H], 4.836
O-H: C#Cc1cc(-c2ccccc2)nc(C([O])=O)n1 + [H], 4.801
C-O: C#Cc1cc(-c2ccccc2)nc([C]=O)n1 + [OH], 4.785
C-C: C#Cc1cc(-c2ccccc2)n[c]n1 + O=[C]O, 4.301

### C#Cc1cc(-c2ccccc2)nc(O)n1

C-H: [C]#Cc1cc(-c2ccccc2)nc(O)n1 + [H], 5.805
C-C: [C]#C + Oc1n[c]cc(-c2ccccc2)n1, 5.773
C-O: C#Cc1cc(-c2ccccc2)n[c]n1 + [OH], 5.116
C-C: C#Cc1c[c]nc(O)n1 + [c]1ccccc1, 5.004
C-H: C#Cc1[c]c(-c2ccccc2)nc(O)n1 + [H], 4.995
C-H: C#Cc1cc(-c2cc[c]cc2)nc(O)n1 + [H], 4.898
C-H: C#Cc1cc(-c2c[c]ccc2)nc(O)n1 + [H], 4.891
C-H: C#Cc1cc(-c2[c]cccc2)nc(O)n1 + [H], 4.840
O-H: C#Cc1cc(-c2ccccc2)nc([O])n1 + [H], 4.524

### C#Cc1cc(Br)nc(Br)n1

C-H: [C]#Cc1cc(Br)nc(Br)n1 + [H], 5.824
C-C: [C]#C + Brc1c[c]nc(Br)n1, 5.766
C-H: C#Cc1[c]c(Br)nc(Br)n1 + [H], 5.072
C-Br: C#Cc1cc(Br)n[c]n1 + [Br], 3.362
C-Br: C#Cc1c[c]nc(Br)n1 + [Br], 3.341

### C#Cc1cc(Br)nc(C(C)C)n1

C-H: [C]#Cc1cc(Br)nc(C(C)C)n1 + [H], 5.808
C-C: [C]#C + CC(C)c1n[c]cc(Br)n1, 5.731
C-H: C#Cc1[c]c(Br)nc(C(C)C)n1 + [H], 5.046
C-H: C#Cc1cc(Br)nc(C([CH2])C)n1 + [H], 4.445
C-C: C#Cc1cc(Br)n[c]n1 + C[CH]C, 4.429
C-H: C#Cc1cc(Br)nc([C](C)C)n1 + [H], 3.699
C-C: C#Cc1cc(Br)nc([CH]C)n1 + [CH3], 3.374
C-Br: C#Cc1c[c]nc(C(C)C)n1 + [Br], 3.329

### C#Cc1cc(C#N)nc(Br)n1

C-H: [C]#Cc1cc(C#N)nc(Br)n1 + [H], 5.833
C-C: [C]#C + N#Cc1c[c]nc(Br)n1, 5.774
C-C: C#Cc1c[c]nc(Br)n1 + [C]#N, 5.339
C-H: C#Cc1[c]c(C#N)nc(Br)n1 + [H], 5.088
C-Br: C#Cc1cc(C#N)n[c]n1 + [Br], 3.356

### C#Cc1cc(C#N)nc(C#C)n1

C-H: [C]#Cc1nc(C#C)cc(C#N)n1 + [H], 5.826
C-H: [C]#Cc1cc(C#N)nc(C#C)n1 + [H], 5.826
C-C: C#Cc1cc(C#N)n[c]n1 + [C]#C, 5.784
C-C: [C]#C + C#Cc1n[c]cc(C#N)n1, 5.747
C-C: C#Cc1c[c]nc(C#C)n1 + [C]#N, 5.336
C-H: C#Cc1[c]c(C#N)nc(C#C)n1 + [H], 5.071

### C#Cc1cc(C#N)nc(C(F)(F)F)n1

C-H: [C]#Cc1cc(C#N)nc(C(F)(F)F)n1 + [H], 5.836
C-C: [C]#C + N#Cc1c[c]nc(C(F)(F)F)n1, 5.781
C-C: C#Cc1c[c]nc(C(F)(F)F)n1 + [C]#N, 5.325
C-H: C#Cc1[c]c(C#N)nc(C(F)(F)F)n1 + [H], 5.079
C-F: C#Cc1cc(C#N)nc([C](F)F)n1 + [F], 5.040
C-C: C#Cc1cc(C#N)n[c]n1 + F[C](F)F, 4.441

### C#Cc1cc(C(=O)OC)nc(SC)n1

C-H: [C]#Cc1cc(C(=O)OC)nc(SC)n1 + [H], 5.808
C-C: [C]#C + COC(=O)c1c[c]nc(SC)n1, 5.733
C-H: C#Cc1[c]c(C(=O)OC)nc(SC)n1 + [H], 5.085
C-O: C#Cc1cc([C]=O)nc(SC)n1 + C[O], 4.409
C-H: C#Cc1cc(C(=O)O[CH2])nc(SC)n1 + [H], 4.310
C-C: C#Cc1c[c]nc(SC)n1 + CO[C]=O, 4.277
C-H: C#Cc1cc(C(=O)OC)nc(S[CH2])n1 + [H], 4.121
C-O: C#Cc1cc(C([O])=O)nc(SC)n1 + [CH3], 3.848
C-S: C#Cc1cc(C(=O)OC)n[c]n1 + C[S], 3.785
C-S: C#Cc1cc(C(=O)OC)nc([S])n1 + [CH3], 3.373